**Dissociation curves (computed, isolated molecules, molecules kept rigid in the shapes that they have in contact, zero with the same shapes far apart, from a machine-learned potential, ±0.1 kcal/mol)**

FCC1CCC1 and hydrogen sulfide, S, C···S:

distance (Å)	interaction energy (kcal/mol)
3.45	-0.9
3.65	-2.3
3.85	-2.6
4.05	-2.4
4.25	-2.1
4.55	-1.6
4.85	-1.2
5.35	-0.7
5.85	-0.5
6.85	-0.2
7.85	-0.1
9.85	0.0

C/C(C=O)=N/O and chlorobenzene, Clc1ccccc1, C···Cl:

distance (Å)	interaction energy (kcal/mol)
3.24	-2.2
3.44	-4.4
3.64	-4.9
3.84	-4.6
4.04	-4.0
4.34	-3.1
4.64	-2.3
5.14	-1.3
5.64	-0.8
6.64	-0.4
7.64	-0.2
9.64	-0.1

C[SiH2]CO and fluoroform, FC(F)F, O···C:

distance (Å)	interaction energy (kcal/mol)
2.67	-1.8
2.87	-3.9
3.07	-4.3
3.27	-4.1
3.47	-3.6
3.77	-2.8
4.07	-2.1
4.57	-1.4
5.07	-0.9
6.07	-0.4
7.07	-0.3
9.07	-0.1

bromide, [Br-] and uracil, O=c1cc[nH]c(=O)[nH]1, Br···H:

distance (Å)	interaction energy (kcal/mol)
1.88	-22.4
2.08	-28.1
2.28	-29.4
2.48	-28.6
2.68	-26.8
2.98	-23.6
3.28	-20.4
3.78	-16.1
4.28	-12.9
5.28	-8.6
6.28	-5.9
8.28	-3.5